**Bond dissociation enthalpies of COC(=S)Cc1ccc(F)cc1 (computed, isolated molecules, 298.15 K, from a machine-learned potential, ±2 kJ/mol)**

bond: radicals formed | bond dissociation enthalpy (kJ/mol)
C-F: COC(=S)Cc1cc[c]cc1 + [F] | 530
C-H: COC(=S)Cc1c[c]c(F)cc1 + [H] | 482
C-H: COC(=S)Cc1[c]cc(F)cc1 + [H] | 474
C-H: [CH2]OC(=S)Cc1ccc(F)cc1 + [H] | 416
C-O: C[O] + Fc1ccc(C[C]=S)cc1 | 405
C-C: [CH2]C(=S)OC + Fc1cc[c]cc1 | 389
C-H: COC(=S)[CH]c1ccc(F)cc1 + [H] | 341
C-C: CO[C]=S + [CH2]c1ccc(F)cc1 | 325
C-O: [CH3] + [O]C(=S)Cc1ccc(F)cc1 | 265